Computed tautomers (isolated molecules, 298.15 K, ±2 kJ/mol):

tautomer A: tautomer B | ΔH (A to B) (kJ/mol) | ΔG (A to B) (kJ/mol)
C=C(O)ON1CCOC(O)C1: CC(=O)ON1CCOC(O)C1 | -101.0 | -102.8
CC(=O)ON1CCOC(=[N+]([O-])O)C1: CC(=O)ON1CCOC([N+](=O)[O-])C1 | -66.2 | -61.0
C=C(O)ON1CCOC([N+](=O)[O-])C1: CC(=O)ON1CCOC([N+](=O)[O-])C1 | -98.0 | -98.3
C=C(O)ON1CCOC(=[N+]([O-])O)C1: CC(=O)ON1CCOC([N+](=O)[O-])C1 | -165.5 | -163.6
C=C(O)ON1CCOC(c2ccccc2)C1: CC(=O)ON1CCOC(c2ccccc2)C1 | -96.4 | -100.1
CC(C)(C)N1CCOC(=C(O)O)C1: CC(C)(C)N1CCOC(C(=O)O)C1 | -104.7 | -101.0
CC(C)(C)N1CCOC(=CO)C1: CC(C)(C)N1CCOC(C=O)C1 | -24.7 | -26.5
CC(C)(C)N1CCOC(=[N+]([O-])O)C1: CC(C)(C)N1CCOC([N+](=O)[O-])C1 | -54.0 | -52.4
CC(C)C1CN(C(=N)O)CCO1: CC(C)C1CN(C(N)=O)CCO1 | -60.7 | -61.0
CC(C)N1CCOC(=C(O)O)C1: CC(C)N1CCOC(C(=O)O)C1 | -103.5 | -99.6